Enthalpies of isomers of C16H17N (computed, isolated molecules, 298.15 K, ±0.012 eV)

isomer,relative enthalpy (eV)
Nc1ccc([C@H]2CC[C@H]2c2ccccc2)cc1,0.074
Nc1ccc([C@H]2CC[C@@H]2c2ccccc2)cc1,0.000